**Enthalpies of homolysis, calculated (isolated molecules, 298.15 K, ±0.6 kcal/mol)**

NCc1ccc([N+](=O)[O-])[nH]1

bond,radicals formed,enthalpy of homolysis (kcal/mol)
C-H,NCc1c[c]c([N+](=O)[O-])[nH]1 + [H],121.3
C-H,NCc1[c]cc([N+](=O)[O-])[nH]1 + [H],119.8
C-C,[CH2]N + O=[N+]([O-])c1cc[c][nH]1,105.8
N-H,[NH]Cc1ccc([N+](=O)[O-])[nH]1 + [H],100.6
N-H,NCC1=CC=C([N+](=O)[O-])[N]1 + [H],97.9
C-N,NCc1cc[c][nH]1 + O=[N+][O-],81.9
C-H,N[CH]c1ccc([N+](=O)[O-])[nH]1 + [H],80.2
C-N,[NH2] + [CH2]c1ccc([N+](=O)[O-])[nH]1,71.8

Nc1ccc(-c2ccc(Cl)[nH]2)cc1

bond,radicals formed,enthalpy of homolysis (kcal/mol)
C-C,Nc1cc[c]cc1 + Clc1cc[c][nH]1,127.7
C-H,Nc1ccc(-c2c[c]c(Cl)[nH]2)cc1 + [H],120.6
C-H,Nc1ccc(-c2[c]cc(Cl)[nH]2)cc1 + [H],119.2
C-H,Nc1[c]cc(-c2ccc(Cl)[nH]2)cc1 + [H],113.2
C-H,Nc1c[c]c(-c2ccc(Cl)[nH]2)cc1 + [H],111.6
C-N,[NH2] + Clc1ccc(-c2cc[c]cc2)[nH]1,104.4
C-Cl,Nc1ccc(-c2cc[c][nH]2)cc1 + [Cl],101.8
N-H,[NH]c1ccc(-c2ccc(Cl)[nH]2)cc1 + [H],88.3
N-H,Nc1ccc(C2=CC=C(Cl)[N]2)cc1 + [H],80.7

Nc1ccc(-c2ccc([SiH3])[nH]2)cc1

bond,radicals formed,enthalpy of homolysis (kcal/mol)
C-C,Nc1cc[c]cc1 + [SiH3]c1cc[c][nH]1,127.4
C-H,Nc1ccc(-c2[c]cc([SiH3])[nH]2)cc1 + [H],119.0
C-H,Nc1ccc(-c2c[c]c([SiH3])[nH]2)cc1 + [H],118.7
C-H,Nc1[c]cc(-c2ccc([SiH3])[nH]2)cc1 + [H],113.2
C-H,Nc1c[c]c(-c2ccc([SiH3])[nH]2)cc1 + [H],111.7
C-Si,Nc1ccc(-c2cc[c][nH]2)cc1 + [SiH3],107.8
C-N,[NH2] + [SiH3]c1ccc(-c2cc[c]cc2)[nH]1,104.4
Si-H,Nc1ccc(-c2ccc([SiH2])[nH]2)cc1 + [H],89.3
N-H,[NH]c1ccc(-c2ccc([SiH3])[nH]2)cc1 + [H],88.3
N-H,Nc1ccc(C2=CC=C([SiH3])[N]2)cc1 + [H],88.1

Nc1ccc(-c2ccccc2)[nH]1

bond,radicals formed,enthalpy of homolysis (kcal/mol)
C-C,Nc1cc[c][nH]1 + [c]1ccccc1,126.3
C-H,Nc1[c]cc(-c2ccccc2)[nH]1 + [H],119.6
C-H,Nc1c[c]c(-c2ccccc2)[nH]1 + [H],118.7
C-H,Nc1ccc(-c2cc[c]cc2)[nH]1 + [H],113.1
C-H,Nc1ccc(-c2c[c]ccc2)[nH]1 + [H],112.4
C-H,Nc1ccc(-c2[c]cccc2)[nH]1 + [H],111.5
C-N,[NH2] + [c]1ccc(-c2ccccc2)[nH]1,108.8
N-H,[NH]c1ccc(-c2ccccc2)[nH]1 + [H],76.1
N-H,NC1=CC=C(c2ccccc2)[N]1 + [H],74.2